Relaxed molecules: calculated positions (Å); atoms in no particular order

atom x y z
C1 -0.657 1.051 1.443
H2 -1.729 2.899 1.802
H3 2.964 -2.068 -0.639
H4 -0.419 -1.059 -2.729
H5 0.261 0.570 1.783
H6 0.201 1.786 -0.397
H7 -1.610 0.255 -2.552
C8 -0.616 -0.094 -2.268
C9 -0.631 1.157 -0.076
F10 0.310 0.814 -2.756
C11 -0.524 -0.187 -0.764
H12 -1.316 -0.861 -0.428
H13 0.023 3.070 1.825
H14 -0.807 2.329 3.191
C15 0.843 -2.094 -0.466
C16 -0.801 2.414 2.105
H17 -1.547 1.639 -0.426
H18 2.269 -3.632 -0.140
H19 -1.483 0.403 1.745
C20 2.203 -2.556 -0.034
H21 2.373 -2.270 1.002
O22 0.745 -0.755 -0.383
O23 -0.052 -2.809 -0.836

Bonds of each atom but hydrogen, with their lengths:
C1: H5 1.091, C9 1.523, C16 1.522, H19 1.092
C8: H4 1.087, H7 1.091, F10 1.386, C11 1.510
C9: C1 1.523, H6 1.091, C11 1.514, H17 1.093
F10: C8 1.386
C11: C8 1.510, C9 1.514, H12 1.093, O22 1.442
C15: C20 1.500, O22 1.345, O23 1.204
C16: C1 1.522, H2 1.090, H13 1.090, H14 1.089
C20: H3 1.088, C15 1.500, H18 1.083, H21 1.088
O22: C11 1.442, C15 1.345
O23: C15 1.204

Double bond: C15=O23

SMILES: CCC[C@@H](CF)OC(C)=O

Atoms in the order of the SMILES: C16, C1, C9, C11, C8, F10, O22, C15, C20, O23


atom x y z
O1 2.384 0.490 -0.253
C2 1.081 0.377 -2.542
H3 -2.415 1.753 0.877
H4 0.302 -0.187 -3.052
H5 -1.712 0.426 1.828
H6 -0.993 1.218 -1.018
C7 -0.713 0.813 -0.045
C8 -1.944 0.773 0.825
H9 -0.675 -1.191 -0.875
H10 0.913 -0.956 2.956
H11 1.626 -0.076 1.776
H12 0.754 1.386 -2.305
C13 0.149 -1.309 1.099
F14 -2.878 -0.106 0.273
N15 0.738 -0.436 2.109
H16 0.007 1.494 0.413
H17 -0.822 -1.652 1.460
H18 1.976 0.417 -3.158
S19 1.553 -0.470 -1.033
H20 0.742 -2.207 0.883
C21 -0.073 -0.558 -0.218

Bonds of each atom but hydrogen, with their lengths:
O1: S19 1.490
C2: H4 1.089, H12 1.087, H18 1.087, S19 1.794
C7: H6 1.090, C8 1.508, H16 1.092, C21 1.523
C8: H3 1.089, H5 1.086, C7 1.508, F14 1.396
C13: N15 1.459, H17 1.091, H20 1.098, C21 1.532
F14: C8 1.396
N15: H10 1.009, H11 1.014, C13 1.459
S19: O1 1.490, C2 1.794, C21 1.821
C21: C7 1.523, H9 1.093, C13 1.532, S19 1.821

Double bond: O1=S19

SMILES: C[S@@](=O)[C@@H](CN)CCF

Atoms in the order of the SMILES: C2, S19, O1, C21, C13, N15, C7, C8, F14